# Acidities (computed, gas phase, 298.15 K, from a machine-learned potential, ±0.5 kcal/mol)

## O=C(O)CC(O)CC(=O)O

{"ion_formed": "O=C([O-])CC(O)CC(=O)O", "atom": "O", "deprotonation_enthalpy_kcal_per_mol": 319.8}
{"ion_formed": "O=C(O)[CH-]C(O)CC(=O)O", "atom": "C", "deprotonation_enthalpy_kcal_per_mol": 346.8}

## CC(=O)Nc1nc(N)co1

{"ion_formed": "CC(=O)[N-]c1nc(N)co1", "atom": "N", "deprotonation_enthalpy_kcal_per_mol": 344.6}
{"ion_formed": "CC(=O)Nc1nc([NH-])co1", "atom": "N", "deprotonation_enthalpy_kcal_per_mol": 363.1}
{"ion_formed": "[CH2-]C(=O)Nc1nc(N)co1", "atom": "C", "deprotonation_enthalpy_kcal_per_mol": 364.8}

## C#Cc1cccc(C(=O)OCC(N)=O)c1

{"ion_formed": "C#Cc1cccc(C(=O)OCC([NH-])=O)c1", "atom": "N", "deprotonation_enthalpy_kcal_per_mol": 350.4}
{"ion_formed": "[C-]#Cc1cccc(C(=O)OCC(N)=O)c1", "atom": "C", "deprotonation_enthalpy_kcal_per_mol": 361.5}
{"ion_formed": "C#Cc1cccc(C(=O)O[CH-]C(N)=O)c1", "atom": "C", "deprotonation_enthalpy_kcal_per_mol": 363.6}